Computed positions (Å) and forces (meV/Å, ±9), distorted molecules. Atoms in the order of the SMILES, hydrogens last

## COC(=O)NC(=S)NCF

Energy above the relaxed shape: 7854 meV

atom x y z Fx Fy Fz
C1 -1.518 3.009 0.530 804 -2581 15457
O2 -0.229 2.355 0.937 -3282 -2244 -3889
C3 -0.364 0.977 0.113 18890 11731 13216
O4 -1.231 0.562 -0.297 -15089 -7341 -8183
N5 0.981 0.460 0.559 -9145 -1130 -5144
C6 1.042 -0.772 0.210 11470 -4645 3197
S7 2.835 -1.423 0.795 -3228 884 -1122
N8 0.287 -1.566 -0.435 4342 -4553 -613
C9 0.520 -2.969 -0.944 2875 111 3614
F10 -0.114 -3.842 -0.057 566 519 -232
H11 -1.654 3.033 -0.333 -1463 453 -13723
H12 -2.515 2.337 0.955 2832 2131 -657
H13 -1.385 3.970 0.976 -718 537 275
H14 1.609 0.959 1.030 3048 2257 2239
H15 -0.459 -1.094 -0.534 -7909 2263 -2338
H16 -0.007 -3.125 -1.813 -782 267 -2238
H17 1.715 -3.260 -0.967 -3209 1345 140

Bond to hydrogen, length, relaxed length, force on H away from its neighbour:
C1–H11 0.874 1.086 13791
C1–H12 1.275 1.085 -3556
C1–H13 1.068 1.084 509
N5–H14 0.930 1.007 4402
N8–H15 0.888 1.013 8105
C9–H16 1.028 1.086 2252
C9–H17 1.230 1.085 -3438

## C=C(C)NC(=S)Nc1ccco1

Energy above the relaxed shape: 454 meV

atom x y z Fx Fy Fz
C1 0.349 0.015 2.467 -12 18 1
C2 0.625 -1.192 1.956 -14 -1 -27
C3 1.610 -2.130 2.582 25 -25 19
N4 0.020 -1.737 0.814 2 7 4
C5 -0.481 -1.142 -0.319 -8 -31 16
S6 -1.317 -2.054 -1.420 -3 -7 -12
N7 -0.195 0.172 -0.441 -69 -100 -69
C8 -0.541 1.028 -1.473 1646 871 2508
C9 -1.174 1.039 -2.604 -3815 -6358 -3870
C10 -1.177 2.281 -3.186 471 2255 -213
C11 -0.483 3.043 -2.311 241 489 208
O12 -0.084 2.285 -1.242 370 710 340
H13 0.891 0.350 3.337 1 3 4
H14 -0.426 0.658 2.078 10 -10 5
H15 2.000 -1.717 3.508 -4 2 -9
H16 2.437 -2.332 1.901 -9 5 1
H17 1.130 -3.084 2.810 0 10 -2
H18 -0.066 -2.739 0.774 -4 -6 0
H19 0.403 0.586 0.260 -10 19 -41
H20 -1.675 0.073 -3.056 1177 2258 1073
H21 -1.608 2.613 -4.112 -30 -148 18
H22 -0.192 4.074 -2.283 37 36 48

Bond to hydrogen, length, relaxed length, force on H away from its neighbour:
C1–H13 1.078 1.078 5
C1–H14 1.080 1.080 -15
C3–H15 1.086 1.086 -8
C3–H16 1.090 1.090 -8
C3–H17 1.092 1.092 -9
N4–H18 1.006 1.006 6
N7–H19 1.010 1.010 -27
C9–H20 1.178 1.071 -2763
C10–H21 1.074 1.074 -49
C11–H22 1.072 1.072 46